Calculated bond dissociation enthalpy by substituent (gas phase, 298.15 K, ±0.5 kcal/mol)

substituent,molecule,product,bond dissociation enthalpy (kcal/mol)
vinyl,C=Cc1ncc(CO)cn1,C=Cc1n[c]c(CO)cn1 + [H],105.6
phenyl,OCc1cnc(-c2ccccc2)nc1,OCc1[c]nc(-c2ccccc2)nc1 + [H],105.6
ethynyl,C#Cc1ncc(CO)cn1,C#Cc1n[c]c(CO)cn1 + [H],106.1
mercapto,OCc1cnc(S)nc1,OCc1[c]nc(S)nc1 + [H],106.5
amino,Nc1ncc(CO)cn1,Nc1n[c]c(CO)cn1 + [H],106.7
chloro,OCc1cnc(Cl)nc1,OCc1[c]nc(Cl)nc1 + [H],106.8
acetoxy,CC(=O)Oc1ncc(CO)cn1,CC(=O)Oc1n[c]c(CO)cn1 + [H],107.2
trifluoromethyl,OCc1cnc(C(F)(F)F)nc1,OCc1[c]nc(C(F)(F)F)nc1 + [H],108.2